# Tautomeric equilibria (computed, isolated molecules, 298.15 K, machine-learned potential, ±2 kJ/mol)

tautomer A,tautomer B,ΔH (A to B) (kJ/mol),ΔG (A to B) (kJ/mol),B at equilibrium (%)
CC(=O)NC1CC1N=C(C)O,CC(=O)NC1CC1NC(C)=O,-28.0,-31.9,>99
CC(O)=NC1CC1N=C(C)O,CC(=O)NC1CC1NC(C)=O,-101.4,-108.0,>99
C=C(O)NC1CC1N=C(C)O,CC(=O)NC1CC1NC(C)=O,-148.6,-154.9,>99
C=C(O)NC1CC1NC(C)=O,CC(=O)NC1CC1NC(C)=O,-100.5,-101.4,>99
CC(C)(C)c1cc(S(C)(=O)=O)n[nH]1,CC(C)(C)c1cc(S(C)(=O)=O)[nH]n1,-1.4,-1.2,62
C=CC(C=C)N=C(O)c1ccccc1,C=CC(C=C)NC(=O)c1ccccc1,-51.5,-53.3,>99
COC(O)=CCCCCBr,COC(=O)CCCCCBr,-104.7,-105.0,>99